Computed bonds broken and formed (isolated molecules, 298.15 K, bond dissociation enthalpies in kJ/mol, ±1.9 kJ/mol):

CCOC1CCC1 + hydrogen fluoride, F → fluorocyclobutane, FC1CCC1 + ethanol, CCO
Broken: C-O in CCOC1CCC1 373.7, F-H in hydrogen fluoride, F 570.3
Formed: C-F in fluorocyclobutane, FC1CCC1 488.4, O-H in ethanol, CCO 438.5
ΔH = 944.0 - 926.9 = 17.1 kJ/mol